Reaction enthalpies from bond strengths, computed (gas phase, 298.15 K, bond dissociation enthalpies in kcal/mol, ±0.4 kcal/mol)

NC=CCN + methane (C) → ethylamine (CCN) + C=CN
Broken: C-C in NC=CCN 96.2, C-H in methane (C) 104.7
Formed: C-C in ethylamine (CCN) 82.5, C-H in C=CN 112.8
ΔH = 200.9 - 195.3 = 5.6 kcal/mol

NC=CO + methane (C) → methylamine (CN) + vinyl alcohol (C=CO)
Broken: N-C in NC=CO 102.1, C-H in methane (C) 104.7
Formed: N-C in methylamine (CN) 84.2, C-H in vinyl alcohol (C=CO) 113.1
ΔH = 206.8 - 197.3 = 9.5 kcal/mol